# Conformers of C=C[C@@H]1CCC[C@H]1C#N, calculated (gas phase, atoms numbered as in the SMILES, hydrogens last, machine-learned potential, ±0.4 kJ/mol)

conformer	shape	ΔE (kJ/mol)
1	C1-C2-C3-C4 -129°	0.0
2	C1-C2-C3-C4 -4°	1.3
3	C1-C2-C3-C4 122°	3.4
4	C1-C2-C3-C4 117°	4.9
5	C1-C2-C3-C4 3°	6.9